Proton affinities, calculated (isolated molecules, 298.15 K, ±0.5 kcal/mol)

O=C(NO)Nc1ccco1:

{"ion_formed": "ONC(=[OH+])Nc1ccco1", "atom": "O", "proton_affinity_kcal_per_mol": 208.9}

C(=Cc1cccc2nccnc12)c1nnsn1:

{"ion_formed": "C(=Cc1cccc2ncc[nH+]c12)c1nnsn1", "atom": "N", "proton_affinity_kcal_per_mol": 218.1}
{"ion_formed": "C(=Cc1cccc2[nH+]ccnc12)c1nnsn1", "atom": "N", "proton_affinity_kcal_per_mol": 216.3}
{"ion_formed": "C(=Cc1cccc2nccnc12)c1nsn[nH+]1", "atom": "N", "proton_affinity_kcal_per_mol": 208.2}
{"ion_formed": "C(=Cc1cccc2nccnc12)c1nns[nH+]1", "atom": "N", "proton_affinity_kcal_per_mol": 203.0}
{"ion_formed": "C(=Cc1cccc2nccnc12)c1n[nH+]sn1", "atom": "N", "proton_affinity_kcal_per_mol": 199.1}

NCC1CCCC1OP(=O)(O)O:

{"ion_formed": "[NH3+]CC1CCCC1OP(=O)(O)O", "atom": "N", "proton_affinity_kcal_per_mol": 231.8}